Deprotonation enthalpies, computed (gas phase, 298.15 K, ±0.02 eV)

**CCc1nccc(C(C)=O)n1**

| ion formed | atom | deprotonation enthalpy (eV) |
| --- | --- | --- |
| [CH2-]C(=O)c1ccnc(CC)n1 | C | 15.441 |

**Nc1ccsn1**

| ion formed | atom | deprotonation enthalpy (eV) |
| --- | --- | --- |
| [NH-]c1ccsn1 | N | 15.717 |